Electron affinities of radicals (calculated, isolated molecules, 298.15 K, machine-learned potential, ±2 kJ/mol):

| radical | anion | electron affinity (kJ/mol) |
| --- | --- | --- |
| [CH2]C(=O)Nc1coc(N)n1 | [CH2-]C(=O)Nc1coc(N)n1 | 173 |
| CC(=O)[N]c1coc(N)n1 | CC(=O)[N-]c1coc(N)n1 | 239 |
| CC(=O)Nc1coc([NH])n1 | CC(=O)Nc1coc([NH-])n1 | 204 |
| [C]#CC1CN(N)CCO1 | [C-]#CC1CN(N)CCO1 | 323 |
| C#CC1CN([NH])CCO1 | C#CC1CN([NH-])CCO1 | 46 |
| [NH]Cc1csc(C(F)(F)F)n1 | [NH-]Cc1csc(C(F)(F)F)n1 | 116 |
| [CH2]C(=O)c1ncc(SC)cn1 | [CH2-]C(=O)c1ncc(SC)cn1 | 201 |
| CC(C)([CH]C(N)=O)c1noc(N(O)CN)n1 | CC(C)([CH-]C(N)=O)c1noc(N(O)CN)n1 | 200 |
| CC(C)(CC([NH])=O)c1noc(N(O)CN)n1 | CC(C)(CC([NH-])=O)c1noc(N(O)CN)n1 | 287 |
| CC(C)(CC(N)=O)c1noc(N([O])CN)n1 | CC(C)(CC(N)=O)c1noc(N([O-])CN)n1 | 224 |
| [C]#Cc1nc2ccc(-c3ccccc3)cc2[nH]1 | [C-]#Cc1nc2ccc(-c3ccccc3)cc2[nH]1 | 352 |
| C#CC1=Nc2ccc(-c3ccccc3)cc2[N]1 | C#Cc1nc2ccc(-c3ccccc3)cc2[n-]1 | 329 |
| CN(C)C1CCC(B([O])O)CCNC1 | CN(C)C1CCC(B([O-])O)CCNC1 | 291 |
| CN(C)C1CCC(B(O)O)CC[N]C1 | CN(C)C1CCC(B(O)O)CC[N-]C1 | 106 |
| CC(C)CC([O])=CCl | CC(C)CC([O-])=CCl | 205 |